## Computed reaction enthalpies from bond strengths (gas phase, 298.15 K, bond dissociation enthalpies in kJ/mol, ±2 kJ/mol)

CC(=O)NCC=CC(=O)OO + hydrogen peroxide (OO) -> O=C(C=CCO)OO + CC(=O)NO
Broken: C-N in CC(=O)NCC=CC(=O)OO 326.7, O-O in hydrogen peroxide (OO) 209.5
Formed: C-O in O=C(C=CCO)OO 324.1, N-O in CC(=O)NO 294.1
ΔH = 536.2 - 618.2 = -82.0 kJ/mol

CC=CCOOC + methane (C) -> CC=CCC + methyl hydroperoxide (COO)
Broken: C-O in CC=CCOOC 225.4, C-H in methane (C) 438.0
Formed: C-C in CC=CCC 312.7, O-H in methyl hydroperoxide (COO) 357.1
ΔH = 663.4 - 669.8 = -6.4 kJ/mol